Geometry (calculated, isolated molecules, Å, at the energy minimum)

40
C15H23NO
H 0.554 -1.752 -1.776
C 0.110 -0.751 -1.755
H 1.542 3.482 -1.520
C 1.240 0.251 -1.753
C 0.161 -0.867 0.764
C -0.714 -0.623 -0.465
C -1.909 -1.576 -0.428
H -1.458 0.837 3.330
H 3.954 2.933 -1.710
H 0.509 1.811 1.208
H 2.809 -1.198 -1.965
H -1.450 -2.650 2.129
H -3.170 -0.453 0.897
C 2.570 -0.148 -1.873
H -2.391 -1.458 3.013
H -1.793 1.081 1.631
H -1.543 -2.604 -0.528
C 0.118 1.781 2.223
H 0.075 -0.968 2.891
H 1.043 -0.226 0.748
N 0.891 1.539 -1.632
H -0.260 2.781 2.455
H 0.530 -1.899 0.722
C -2.698 -1.439 0.873
C 1.863 2.453 -1.624
C -0.732 -0.560 -3.018
C 3.572 0.812 -1.861
C -1.809 -1.616 2.101
H -2.575 -1.391 -1.271
O 1.229 1.465 3.053
C -1.013 0.772 2.331
H -1.088 0.406 -0.439
H 4.610 0.524 -1.945
H -1.463 -1.359 -3.131
H -3.509 -2.168 0.894
C 3.214 2.147 -1.732
H 0.931 1.479 3.964
H -0.098 -0.556 -3.904
H -1.257 0.394 -2.975
C -0.597 -0.681 2.079

Structure: C[C@@H](c1ccccn1)[C@H]1CCC[C@H](CCO)C1

33
C12H18N2O
C 0.562 -3.461 1.153
H -0.057 -4.350 1.161
H 1.180 1.511 -1.308
H -1.134 1.904 -3.028
C -0.280 -0.078 -1.585
C 2.694 -2.402 1.226
H 0.595 0.933 0.825
H -1.667 -0.394 2.375
C 0.503 1.141 -2.078
H 0.405 -0.923 -1.478
H 3.772 -2.435 1.290
C -0.772 3.142 -1.464
H 1.120 0.839 -2.925
H -1.329 1.347 2.279
C 1.944 -3.570 1.240
C -0.884 0.355 2.255
H -0.983 -0.357 -2.376
H -2.612 1.387 0.522
N -0.087 -2.300 1.054
H -2.530 1.386 -1.234
H 0.039 3.817 -1.196
C -0.128 0.124 0.945
H -0.205 0.271 3.103
C 2.030 -1.187 1.123
C -1.058 0.117 -0.281
H 2.412 -4.541 1.315
C -1.924 1.373 -0.321
H -1.610 3.724 -1.856
H -1.730 -0.739 -0.162
N -0.348 2.249 -2.497
O -1.133 2.545 -0.220
C 0.638 -1.173 1.037
H 2.577 -0.255 1.107

Structure: C[C@@H](c1ccccn1)[C@@H]1CCNCOC1

33
C12H18N2O
H -3.187 0.299 2.072
C 2.375 -1.368 0.572
H -1.390 1.191 1.535
C -3.048 -0.555 1.402
H -3.856 1.045 -1.414
C 0.553 -0.358 -0.867
H -3.760 -1.111 -0.395
C -0.872 0.325 1.110
H 1.252 0.945 -2.438
H -1.646 1.172 -2.117
H -0.143 1.601 -0.403
N 2.349 0.973 0.072
H 0.051 0.196 1.675
H -3.502 -1.439 1.844
C 3.546 -1.225 1.302
C -0.550 0.586 -0.358
H 0.064 -0.248 -2.989
H 1.722 -0.741 -2.651
H 0.180 -1.382 -0.775
C -3.142 0.814 -0.622
C 3.473 1.098 0.781
C 4.112 0.038 1.411
H 4.005 -2.080 1.778
H -1.861 -0.507 -1.684
H 5.021 0.204 1.969
H 3.881 2.099 0.846
O -1.656 -0.839 1.321
N -3.713 -0.272 0.168
C 0.914 -0.085 -2.328
H 1.896 -2.332 0.469
C -1.789 0.503 -1.266
C 1.806 -0.248 -0.033
H -3.084 1.702 0.012

Structure: C[C@@H](c1ccccn1)[C@H]1CCNCOC1

33
C12H18N2S
H 1.681 -2.927 -2.776
C 2.089 0.353 -0.212
H 3.466 0.593 -1.666
C -1.425 0.512 1.380
H 1.723 1.693 2.094
C 1.643 -1.835 -2.787
C -4.149 0.712 1.385
H -5.222 0.829 1.348
C 0.085 0.460 1.349
H 0.407 2.599 1.323
H 0.193 1.919 2.935
H -1.666 -1.152 2.714
H 0.096 0.953 -0.742
H 2.817 -1.906 -0.990
H 1.805 -1.514 -3.819
C 0.645 1.747 1.959
H 0.100 -0.327 -2.673
H 3.713 -1.426 -2.425
C 0.260 -1.358 -2.362
C -2.170 -0.383 2.145
H -0.514 -1.969 -2.824
H -3.753 2.354 0.055
N -1.995 1.478 0.651
C -3.553 -0.283 2.147
C 2.764 -1.303 -1.902
S -0.047 -1.418 -0.580
C -3.326 1.564 0.660
C 0.576 0.222 -0.088
H 2.358 1.378 0.046
H 0.406 -0.387 1.963
H -4.153 -0.971 2.726
H 2.560 -0.314 0.526
N 2.589 0.109 -1.560

Structure: C[C@@H](c1ccccn1)[C@H]1CNCCCS1

33
C16H12N4O
H -1.470 -2.154 -3.041
N 1.337 -2.108 -0.380
C -0.039 -0.997 1.267
C -0.895 -1.561 -1.059
N -2.350 2.715 1.116
C -0.852 0.272 1.243
C 0.553 -2.715 -2.567
N 2.977 1.977 -1.112
H 0.075 -2.934 2.186
H -1.575 -2.419 1.844
C 0.142 -1.565 -0.127
O -0.536 3.612 -0.034
H 2.506 -3.094 -1.751
C 2.076 1.241 -0.452
H 0.765 -3.179 -3.519
C -0.598 -2.079 2.188
C -2.816 1.612 1.716
C 2.656 3.243 -1.388
C -0.685 -2.146 -2.298
H -1.842 -1.099 -0.815
C 0.670 3.136 -0.435
C 1.526 -2.669 -1.578
H -3.801 1.697 2.153
H 0.965 -0.741 1.615
C -1.153 2.565 0.605
C 0.859 1.794 -0.073
H 3.398 3.817 -1.925
C -0.352 1.414 0.618
H -2.587 -0.425 2.314
H -0.695 -1.715 3.210
N 1.523 3.890 -1.083
H 2.340 0.213 -0.241
C -2.122 0.404 1.802

Structure: C[C@@H](c1ccccn1)c1ccnc2oc3ncncc3c12